**Reaction energies (computed, gas phase, 298.15 K, ±0.5 to 1.1 kcal/mol)**

reaction	type	ΔH (kcal/mol)
CC(=O)NC=C=CCc1ccncc1 + 1,3-butadiene (C=CC=C) ⇌ CC(=O)NC=C1CC=CCC1Cc1ccncc1	Diels-Alder reaction with 1,3-butadiene	-54.4
CC(=O)NC=C=CCc1ccncc1 + water (O) ⇌ CC(=O)NCC(O)=CCc1ccncc1	addition of water to the C=C bond	-29.8
CC(=O)NC=C=CCc1ccncc1 + hydrogen chloride (Cl) ⇌ CC(=O)NC(Cl)C=CCc1ccncc1	addition of hydrogen chloride to the C=C bond	-24.8
CC(=O)NC=C=CCc1ccncc1 + hydrogen ([H][H]) ⇌ CC(=O)NC=CCCc1ccncc1	hydrogenation of the C=C bond	-42.3
CC(=O)NC=C=CCc1ccncc1 + water (O) ⇌ CC(=O)NC(O)C=CCc1ccncc1	addition of water to the C=C bond	-24.9
CC(=O)NC=C=CCc1ccncc1 + bromine (BrBr) ⇌ CC(=O)NC(Br)C(Br)=CCc1ccncc1	addition of bromine to the C=C bond	-39.2
CC(=O)NC=C=CCc1ccncc1 + hydrogen bromide (Br) ⇌ CC(=O)NC=CC(Br)Cc1ccncc1	addition of hydrogen bromide to the C=C bond	-30.6
CC(=O)NC=C=CCc1ccncc1 + water (O) ⇌ acetic acid (CC(=O)O) + NC=C=CCc1ccncc1	hydrolysis of the C(=O)-N bond	4.6
COCSCS + hydrogen peroxide (OO) ⇌ COCS(=O)CS + water (O)	oxidation of the sulfur atom with hydrogen peroxide	-49.9
COCSCS + chlorine (ClCl) ⇌ COC(Cl)SCS + hydrogen chloride (Cl)	chlorination of a saturated carbon	-30.6
COCSCS + chlorine (ClCl) ⇌ COCSC(S)Cl + hydrogen chloride (Cl)	chlorination of a saturated carbon	-26.9
C#Cc1ccc2c(C(C)=O)c[nH]c2c1 + hydrogen ([H][H]) ⇌ C#Cc1ccc2c(C(C)O)c[nH]c2c1	hydrogenation of the C=O bond	-9.9
C#Cc1ccc2c(C(C)=O)c[nH]c2c1 + chlorine (ClCl) ⇌ C#Cc1cc(Cl)c2c(C(C)=O)c[nH]c2c1 + hydrogen chloride (Cl)	chlorination of the aromatic ring	-23.3
C#Cc1ccc2c(C(C)=O)c[nH]c2c1 + chlorine (ClCl) ⇌ C#Cc1ccc2c(C(C)=O)c[nH]c2c1Cl + hydrogen chloride (Cl)	chlorination of the aromatic ring	-29.4
C#Cc1ccc2c(C(C)=O)c[nH]c2c1 + water (O) ⇌ C#Cc1ccc2c(C(C)(O)O)c[nH]c2c1	hydration of the carbonyl group	-1.6
C#Cc1ccc2c(C(C)=O)c[nH]c2c1 + nitric acid (O[N+](=O)[O-]) ⇌ C#Cc1ccc2c(C(C)=O)c([N+](=O)[O-])[nH]c2c1 + water (O)	nitration of the aromatic ring with nitric acid	-23.0
C#Cc1ccc2c(C(C)=O)c[nH]c2c1 + hydrogen cyanide (C#N) ⇌ C#Cc1ccc2c(C(C)(O)C#N)c[nH]c2c1	addition of hydrogen cyanide to the carbonyl group	-6.8
C#Cc1ccc2c(C(C)=O)c[nH]c2c1 + hydrogen ([H][H]) ⇌ C=Cc1ccc2c(C(C)=O)c[nH]c2c1	hydrogenation of the C#C bond to C=C	-40.5
C#Cc1ccc2c(C(C)=O)c[nH]c2c1 + methane (C) ⇌ C#Cc1ccc2c(C)c[nH]c2c1 + acetaldehyde (CC=O)	exchange of groups with methane	12.4
CC(CCN(C)C)[N+](=O)[O-] + 3 hydrogen ([H][H]) ⇌ CC(N)CCN(C)C + 2 water (O)	reduction of the nitro group with hydrogen	-101.9
CC(CCN(C)C)[N+](=O)[O-] + chlorine (ClCl) ⇌ CC(C(Cl)CN(C)C)[N+](=O)[O-] + hydrogen chloride (Cl)	chlorination of a saturated carbon	-27.0
CC(CCN(C)C)[N+](=O)[O-] + chlorine (ClCl) ⇌ CC(CCN(C)CCl)[N+](=O)[O-] + hydrogen chloride (Cl)	chlorination of a saturated carbon	-34.4
CC(CCN(C)C)[N+](=O)[O-] + methane (C) ⇌ ethane (CC) + CN(C)CCC[N+](=O)[O-]	exchange of groups with methane	6.1
CC(CCN(C)C)[N+](=O)[O-] + methane (C) ⇌ CC(C)[N+](=O)[O-] + CCN(C)C	exchange of groups with methane	3.7
CC1(F)CCC2CC2C1 + hydrogen ([H][H]) ⇌ CC1CCC(C)(F)CC1	opening of the three-membered ring with hydrogen	-40.1
CC1(F)CCC2CC2C1 + hydrogen ([H][H]) ⇌ CC1CCCC(C)(F)C1	opening of the three-membered ring with hydrogen	-40.0
CC1(F)CCC2CC2C1 + chlorine (ClCl) ⇌ CC1(F)CC(Cl)C2CC2C1 + hydrogen chloride (Cl)	chlorination of a saturated carbon	-32.0
CC1(F)CCC2CC2C1 + chlorine (ClCl) ⇌ CC1(F)CCC2CC2C1Cl + hydrogen chloride (Cl)	chlorination of a saturated carbon	-28.8
CON1CCOC(Cl)C1 ⇌ CON1C=COCC1 + hydrogen chloride (Cl)	loss of hydrogen chloride	13.8
CON1CCOC(Cl)C1 + water (O) ⇌ CON1CCOC(O)C1 + hydrogen chloride (Cl)	exchange of chlorine for hydroxyl	0.0
CON1CCOC(Cl)C1 + chlorine (ClCl) ⇌ CON1CC(Cl)OCC1Cl + hydrogen chloride (Cl)	chlorination of a saturated carbon	-31.3
CON1CCOC(Cl)C1 + chlorine (ClCl) ⇌ CON1CC(Cl)OC(Cl)C1 + hydrogen chloride (Cl)	chlorination of a saturated carbon	-29.1
COc1nncc2c(C(F)(F)F)nc(C(=O)O)nc12 + methane (C) ⇌ COc1nncc2c(C)nc(C(=O)O)nc12 + fluoroform (FC(F)F)	exchange of groups with methane	-5.2
COc1nncc2c(C(F)(F)F)nc(C(=O)O)nc12 + chlorine (ClCl) ⇌ COc1nnc(Cl)c2c(C(F)(F)F)nc(C(=O)O)nc12 + hydrogen chloride (Cl)	chlorination of the aromatic ring	-21.1
COc1nncc2c(C(F)(F)F)nc(C(=O)O)nc12 + nitric acid (O[N+](=O)[O-]) ⇌ COc1nnc([N+](=O)[O-])c2c(C(F)(F)F)nc(C(=O)O)nc12 + water (O)	nitration of the aromatic ring with nitric acid	-15.9
COc1nncc2c(C(F)(F)F)nc(C(=O)O)nc12 + methylamine (CN) ⇌ CNC(=O)c1nc(C(F)(F)F)c2cnnc(OC)c2n1 + water (O)	condensation of the acid with methylamine	-11.2
COc1nncc2c(C(F)(F)F)nc(C(=O)O)nc12 + chlorine (ClCl) ⇌ O=C(O)c1nc(C(F)(F)F)c2cnnc(OCCl)c2n1 + hydrogen chloride (Cl)	chlorination of a saturated carbon	-27.2
COc1nncc2c(C(F)(F)F)nc(C(=O)O)nc12 + methane (C) ⇌ COc1nncc2c(C(F)(F)F)nc(C)nc12 + formic acid (O=CO)	exchange of groups with methane	-0.4
COc1nncc2c(C(F)(F)F)nc(C(=O)O)nc12 + methanol (CO) ⇌ COC(=O)c1nc(C(F)(F)F)c2cnnc(OC)c2n1 + water (O)	esterification with methanol	-3.7
COc1nncc2c(C(F)(F)F)nc(C(=O)O)nc12 ⇌ COc1nncc2c(C(F)(F)F)ncnc12 + carbon dioxide (O=C=O)	loss of carbon dioxide	-9.9
COC(=O)c1ccc(S(C)(=O)=O)[nH]1 + chlorine (ClCl) ⇌ COC(=O)c1ccc(S(=O)(=O)CCl)[nH]1 + hydrogen chloride (Cl)	chlorination of a saturated carbon	-23.2
COC(=O)c1ccc(S(C)(=O)=O)[nH]1 + nitric acid (O[N+](=O)[O-]) ⇌ COC(=O)c1cc([N+](=O)[O-])c(S(C)(=O)=O)[nH]1 + water (O)	nitration of the aromatic ring with nitric acid	-25.6
COC(=O)c1ccc(S(C)(=O)=O)[nH]1 + water (O) ⇌ methanol (CO) + CS(=O)(=O)c1ccc(C(=O)O)[nH]1	hydrolysis of the C(=O)-O bond	5.2
COC(=O)c1ccc(S(C)(=O)=O)[nH]1 + methane (C) ⇌ methyl formate (COC=O) + Cc1ccc(S(C)(=O)=O)[nH]1	exchange of groups with methane	9.7
COC(=O)c1ccc(S(C)(=O)=O)[nH]1 + nitric acid (O[N+](=O)[O-]) ⇌ COC(=O)c1[nH]c(S(C)(=O)=O)cc1[N+](=O)[O-] + water (O)	nitration of the aromatic ring with nitric acid	-21.5
COC(=O)c1ccc(S(C)(=O)=O)[nH]1 + chlorine (ClCl) ⇌ CS(=O)(=O)c1ccc(C(=O)OCCl)[nH]1 + hydrogen chloride (Cl)	chlorination of a saturated carbon	-27.6
COC(=O)c1ccc(S(C)(=O)=O)[nH]1 + chlorine (ClCl) ⇌ COC(=O)c1[nH]c(S(C)(=O)=O)cc1Cl + hydrogen chloride (Cl)	chlorination of the aromatic ring	-24.8
COC(=O)c1ccc(S(C)(=O)=O)[nH]1 + chlorine (ClCl) ⇌ COC(=O)c1cc(Cl)c(S(C)(=O)=O)[nH]1 + hydrogen chloride (Cl)	chlorination of the aromatic ring	-25.6
COC(N)c1nn[nH]n1 + chlorine (ClCl) ⇌ NC(OCCl)c1nn[nH]n1 + hydrogen chloride (Cl)	chlorination of a saturated carbon	-30.7
COC(N)c1nn[nH]n1 + chlorine (ClCl) ⇌ COC(N)(Cl)c1nn[nH]n1 + hydrogen chloride (Cl)	chlorination of a saturated carbon	-30.9
CN(CCN)C(=O)CF + methane (C) ⇌ ethylamine (CCN) + CN(C)C(=O)CF	exchange of groups with methane	5.6
CN(CCN)C(=O)CF + water (O) ⇌ CNCCN + O=C(O)CF	hydrolysis of the C(=O)-N bond	7.5
CN(CCN)C(=O)CF + methane (C) ⇌ CC(=O)N(C)CCN + fluoromethane (CF)	exchange of groups with methane	1.5
CN(CCN)C(=O)CF + chlorine (ClCl) ⇌ CN(CC(N)Cl)C(=O)CF + hydrogen chloride (Cl)	chlorination of a saturated carbon	-35.4
CN(CCN)C(=O)CF + chlorine (ClCl) ⇌ CN(CCN)C(=O)C(F)Cl + hydrogen chloride (Cl)	chlorination of a saturated carbon	-28.7
Fc1cc2cccc(C(F)(F)F)c2[nH]1 + methane (C) ⇌ Cc1cccc2cc(F)[nH]c12 + fluoroform (FC(F)F)	exchange of groups with methane	5.1
Fc1cc2cccc(C(F)(F)F)c2[nH]1 + chlorine (ClCl) ⇌ Fc1cc2ccc(Cl)c(C(F)(F)F)c2[nH]1 + hydrogen chloride (Cl)	chlorination of the aromatic ring	-25.8
Fc1cc2cccc(C(F)(F)F)c2[nH]1 + nitric acid (O[N+](=O)[O-]) ⇌ O=[N+]([O-])c1c(F)[nH]c2c(C(F)(F)F)cccc12 + water (O)	nitration of the aromatic ring with nitric acid	-25.8
Fc1cc2cccc(C(F)(F)F)c2[nH]1 + nitric acid (O[N+](=O)[O-]) ⇌ O=[N+]([O-])c1ccc(C(F)(F)F)c2[nH]c(F)cc12 + water (O)	nitration of the aromatic ring with nitric acid	-29.6
Fc1cc2cccc(C(F)(F)F)c2[nH]1 + chlorine (ClCl) ⇌ Fc1[nH]c2c(C(F)(F)F)cccc2c1Cl + hydrogen chloride (Cl)	chlorination of the aromatic ring	-24.9
CC(=O)c1cccc(S(=O)(=O)NCC(=O)O)c1 + chlorine (ClCl) ⇌ CC(=O)c1cc(Cl)cc(S(=O)(=O)NCC(=O)O)c1 + hydrogen chloride (Cl)	chlorination of the aromatic ring	-25.9
CC(=O)c1cccc(S(=O)(=O)NCC(=O)O)c1 + hydroxylamine (NO) ⇌ CC(=NO)c1cccc(S(=O)(=O)NCC(=O)O)c1 + water (O)	oxime formation	-8.7
CC(=O)c1cccc(S(=O)(=O)NCC(=O)O)c1 + methylamine (CN) ⇌ CNC(=O)CNS(=O)(=O)c1cccc(C(C)=O)c1 + water (O)	condensation of the acid with methylamine	-8.5
CC(=O)c1cccc(S(=O)(=O)NCC(=O)O)c1 + chlorine (ClCl) ⇌ CC(=O)c1cccc(S(=O)(=O)NC(Cl)C(=O)O)c1 + hydrogen chloride (Cl)	chlorination of a saturated carbon	-26.0
CC(=O)c1cccc(S(=O)(=O)NCC(=O)O)c1 + hydrogen cyanide (C#N) ⇌ CC(O)(C#N)c1cccc(S(=O)(=O)NCC(=O)O)c1	addition of hydrogen cyanide to the carbonyl group	-9.3
CC(=O)c1cccc(S(=O)(=O)NCC(=O)O)c1 + methanol (CO) ⇌ COC(C)(O)c1cccc(S(=O)(=O)NCC(=O)O)c1	addition of methanol to the carbonyl group	-8.5
CC(=O)c1cccc(S(=O)(=O)NCC(=O)O)c1 + chlorine (ClCl) ⇌ O=C(O)CNS(=O)(=O)c1cccc(C(=O)CCl)c1 + hydrogen chloride (Cl)	chlorination of a saturated carbon	-23.4
CC(=O)c1cccc(S(=O)(=O)NCC(=O)O)c1 + chlorine (ClCl) ⇌ CC(=O)c1ccc(Cl)c(S(=O)(=O)NCC(=O)O)c1 + hydrogen chloride (Cl)	chlorination of the aromatic ring	-25.7